Proton affinities (calculated, gas phase, 298.15 K, machine-learned potential, ±0.5 kcal/mol)

ONc1nnsn1

ion formed: atom, proton affinity (kcal/mol)
- ONc1nsn[nH+]1: N, 203.1
- ONc1nns[nH+]1: N, 195.9
- ONc1n[nH+]sn1: N, 192.0
- O[NH2+]c1nnsn1: N, 187.1
- [OH2+]Nc1nnsn1: O, 171.2

Oc1[nH]c(Sc2cc(Cl)ccc2F)cc1CN=Cn1cncn1

- Oc1[nH]c(Sc2cc(Cl)ccc2F)cc1C[NH+]=Cn1cncn1: N, 218.4
- Oc1[nH]c(Sc2cc(Cl)ccc2F)cc1CN=Cn1c[nH+]cn1: N, 216.7
- Oc1[nH]c(Sc2cc(Cl)ccc2F)cc1CN=Cn1cnc[nH+]1: N, 209.6
- Oc1[nH]c([SH+]c2cc(Cl)ccc2F)cc1CN=Cn1cncn1: S, 200.5

Oc1cc(CSc2ccccc2Cl)cc2nncnc12

- Oc1cc(CSc2ccccc2Cl)cc2n[nH+]cnc12: N, 219.0
- Oc1cc(CSc2ccccc2Cl)cc2[nH+]ncnc12: N, 217.7
- Oc1cc(CSc2ccccc2Cl)cc2nnc[nH+]c12: N, 211.4
- Oc1cc(C[SH+]c2ccccc2Cl)cc2nncnc12: S, 200.0
- [OH2+]c1cc(CSc2ccccc2Cl)cc2nncnc12: O, 179.6

Oc1cc(Cl)[nH]c1Cl

- [OH2+]c1cc(Cl)[nH]c1Cl: O, 174.7

Oc1cc(Cl)c(CNC2CCCNC2)s1

- Oc1cc(Cl)c(CNC2CCC[NH2+]C2)s1: N, 239.0
- Oc1cc(Cl)c(C[NH2+]C2CCCNC2)s1: N, 238.2
- [OH2+]c1cc(Cl)c(CNC2CCCNC2)s1: O, 169.1

Oc1cc(F)co1

- [OH2+]c1cc(F)co1: O, 161.3

Oc1cc[nH]c1

- [OH2+]c1cc[nH]c1: O, 183.3

Oc1ccc(CSc2ccccc2)cn1

- Oc1ccc(CSc2ccccc2)c[nH+]1: N, 223.2
- Oc1ccc(C[SH+]c2ccccc2)cn1: S, 203.7
- [OH2+]c1ccc(CSc2ccccc2)cn1: O, 179.2

Oc1ccc(O)c(O)c1

- Oc1ccc([OH2+])c(O)c1: O, 183.3
- Oc1ccc(O)c([OH2+])c1: O, 181.6
- Oc1ccc([OH2+])cc1O: O, 180.9

Oc1ccc2n[nH]cc2n1

- Oc1ccc2n[nH]cc2[nH+]1: N, 220.6
- Oc1ccc2[nH+][nH]cc2n1: N, 215.4
- [OH2+]c1ccc2n[nH]cc2n1: O, 178.3